**Bond lengths and angles of C1CC[C@H]2CCC[C@H]3SCCC[C@]23CC1, computed (isolated molecules, atoms numbered as in the SMILES, hydrogens last)**

bond,length (Å)
C1-C2,1.526
C2-C3,1.530
C3-C4,1.533
C4-C5,1.532
C5-C6,1.522
C6-C7,1.522
C7-C8,1.524
C8-S9,1.813
S9-C10,1.803
C10-C11,1.519
C11-C12,1.527
C12-C13,1.538
C13-C14,1.540
C14-C15,1.532
C15-C1,1.538
C13-C4,1.554
C13-C8,1.552
C1-H16,1.093
C1-H17,1.092
C2-H18,1.092
C2-H19,1.093
C3-H20,1.093
C3-H21,1.093
C4-H22,1.099
C5-H23,1.092
C5-H24,1.093
C6-H25,1.091
C6-H26,1.094
C7-H27,1.093
C7-H28,1.091
C8-H29,1.097
C10-H30,1.092
C10-H31,1.089
C11-H32,1.093
C11-H33,1.091
C12-H34,1.097
C12-H35,1.089
C14-H36,1.090
C14-H37,1.092
C15-H38,1.091
C15-H39,1.092

angle,value (degrees)
C2-C1-C15,116.1
C1-C2-C3,113.5
C2-C3-C4,117.2
C3-C4-C5,110.1
C3-C4-C13,115.7
C5-C4-C13,112.6
C4-C5-C6,112.4
C5-C6-C7,111.1
C6-C7-C8,110.0
C7-C8-S9,107.9
C7-C8-C13,113.4
S9-C8-C13,114.5
C8-S9-C10,97.8
S9-C10-C11,111.5